## Calculated electron affinities of radicals (isolated molecules, 298.15 K, from a machine-learned potential, ±0.5 kcal/mol)

radical: anion; electron affinity (kcal/mol)
CC1CCCC(C[NH])O1: CC1CCCC(C[NH-])O1; 18.8
CC1CCC[C](C(N)=O)O1: CC1CCC[C-](C(N)=O)O1; 25.4
CC1CCCC([NH])O1: CC1CCCC([NH-])O1; 30.6
CC1CCCC(C([NH])=O)O1: CC1CCCC(C([NH-])=O)O1; 66.2